**Reaction enthalpies from bond strengths, computed (gas phase, 298.15 K, bond dissociation enthalpies in kcal/mol, from a machine-learned potential, ±0.5 kcal/mol)**

CC(=O)OCCCl + O -> O=C(O)OCCCl + C: ΔH -3.3 kcal/mol
  broken: C-C in CC(=O)OCCCl 95.0, O-H in O 118.6
  formed: C-O in O=C(O)OCCCl 112.2, C-H in C 104.7

O=CCOC(=O)CC(=O)O + CCl -> CC(=O)OCC=O + O=C(O)CCl: ΔH 0.4 kcal/mol
  broken: C-C in O=CCOC(=O)CC(=O)O 89.0, C-Cl in CCl 83.6
  formed: C-C in CC(=O)OCC=O 96.3, C-Cl in O=C(O)CCl 75.9